Torsional energies (calculated, gas phase, the rest relaxed at each angle, atoms numbered as in the SMILES, hydrogens last, ±0.1 kcal/mol):

**O=C(O)[C@@H]1CCOC1=O**

O1-C2-C4-C5 angle (degrees): energy (kcal/mol)
0: 0.4
30: 0.0
60: 0.7
90: 1.3
120: 2.4
150: 3.5
180: 2.9
210: 1.5
240: 1.0
270: 1.6
300: 2.2
330: 1.6

**C#C[SiH2]OC**

C2-Si3-O4-C5 angle (degrees): energy (kcal/mol)
0: 1.4
30: 0.6
60: 0.0
90: 0.8
120: 1.9
150: 1.5
180: 1.1
210: 1.5
240: 1.9
270: 0.8
300: 0.0
330: 0.6

**COCc1ccncn1**

O2-C3-C4-C5 angle (degrees): energy (kcal/mol)
0: 0.4
30: 0.1
60: 0.9
90: 1.7
120: 2.6
150: 2.8
180: 3.0
210: 2.8
240: 2.6
270: 1.7
300: 0.9
330: 0.1

**CC(C)(C)c1cc(=O)c2ccccc2o1**

C1-C2-C5-C6 angle (degrees): energy (kcal/mol)
0: 0.0
30: 1.2
60: 2.3
90: 1.2
120: 0.0
150: 1.2
180: 2.3
210: 1.2
240: 0.0
270: 1.2
300: 2.3
330: 1.2